# Deprotonation enthalpies, computed (gas phase, 298.15 K, ±2 kJ/mol)

## CC(=O)Nc1cc(N(C)C)n[nH]1

ion formed                     atom  deprotonation enthalpy (kJ/mol)
CC(=O)[N-]c1cc(N(C)C)n[nH]1    N     1419.1
CC(=O)Nc1cc(N(C)C)n[n-]1       N     1446.3
[CH2-]C(=O)Nc1cc(N(C)C)n[nH]1  C     1507.6

## CCOc1nnc(CN)s1

ion formed          atom  deprotonation enthalpy (kJ/mol)
CCOc1nnc(C[NH-])s1  N     1584.2

## CC(C)C(Br)CC(=O)O

ion formed            atom  deprotonation enthalpy (kJ/mol)
CC(C)C(Br)CC(=O)[O-]  O     1405.1

## CCC(=O)C(O)c1ccc(N)cc1

ion formed                  atom  deprotonation enthalpy (kJ/mol)
CCC(=O)[C-](O)c1ccc(N)cc1   C     1479.8
C[CH-]C(=O)C(O)c1ccc(N)cc1  C     1492.9
CCC(=O)C(O)c1ccc([NH-])cc1  N     1503.3
CCC(=O)C([O-])c1ccc(N)cc1   O     1513.9

## CN(C)c1c[nH]c(O)n1

ion formed             atom  deprotonation enthalpy (kJ/mol)
CN(C)c1c[nH]c([O-])n1  O     1437.8
CN(C)c1c[n-]c(O)n1     N     1457.4

## CC(C)C(C(=O)O)C(=O)O

ion formed               atom  deprotonation enthalpy (kJ/mol)
CC(C)C(C(=O)[O-])C(=O)O  O     1336.1
CC(C)[C-](C(=O)O)C(=O)O  C     1394.3

## NCc1csc(C=O)n1

ion formed          atom  deprotonation enthalpy (kJ/mol)
[NH-]Cc1csc(C=O)n1  N     1600.9

## CC(=O)NCSCC#N

ion formed          atom  deprotonation enthalpy (kJ/mol)
CC(=O)[N-]CSCC#N    N     1444.4
CC(=O)NCS[CH-]C#N   C     1460.2
[CH2-]C(=O)NCSCC#N  C     1525.6

## CC(=O)OC=CCF

ion formed         atom  deprotonation enthalpy (kJ/mol)
[CH2-]C(=O)OC=CCF  C     1494.9